# Geometry (computed, gas phase, Å, at the energy minimum)

43
C14H23NO5
H -2.00 2.72 -0.79
H 4.97 -2.10 2.42
C 1.12 -2.32 1.25
O 3.03 -1.36 2.28
O 0.98 2.20 -1.98
H 0.35 -1.64 -2.40
H -3.74 2.72 1.05
H -2.15 -0.69 0.88
H 4.76 -0.70 1.35
H -2.31 0.50 -1.90
H -0.59 0.96 1.25
H 0.81 -3.33 1.50
H 1.91 -1.96 -1.61
C 0.75 -0.48 -0.58
C -0.55 1.54 0.32
H -0.07 1.66 -3.88
H 1.73 0.49 0.92
C -0.42 0.57 -0.86
C 0.25 -1.55 0.36
C -1.76 -0.12 -1.20
N 1.94 0.12 0.00
H 2.25 0.89 -0.58
H -3.29 -1.30 -0.29
H 0.35 2.14 0.36
C 1.19 -1.19 -1.87
H -4.46 0.36 0.93
C 0.08 1.39 -2.05
O 3.33 -2.81 0.58
H -1.55 -1.04 -1.75
H -1.49 3.42 0.73
H -2.71 1.65 1.98
C -1.76 2.48 0.25
H -4.12 1.05 -0.65
H 4.64 -0.49 3.12
C 4.45 -1.15 2.29
H 1.68 -0.49 -2.54
C -3.65 0.73 0.29
C 2.61 -2.16 1.30
C -2.70 -0.42 -0.02
H -0.64 -2.07 0.03
C -3.00 1.93 0.96
O -0.52 1.11 -3.22
O 0.28 -1.29 1.77
SMILES: COC(=O)[C@H]1O[C@H]1[C@](C)(N)C1(C(=O)O)CCCCCC1

43
C14H23NO5
H -2.11 -1.55 -0.26
C -1.81 -1.80 -4.12
C -0.78 1.07 0.57
H 3.00 1.65 -0.90
H 0.65 1.30 -2.00
H 1.54 -0.27 -0.58
H 0.99 -2.80 2.57
C 0.47 0.38 1.17
C -1.07 -2.38 -1.99
C 0.82 1.11 2.49
H 0.93 -2.18 -0.27
O -0.26 -3.14 -2.46
N -1.09 -1.18 2.33
H 1.36 -1.24 3.32
H -1.98 -2.83 -4.40
H -1.17 -2.10 2.75
H 0.15 4.08 -0.91
H 2.15 2.56 0.32
H 2.56 0.12 0.80
C -0.65 2.59 0.40
C 0.14 -1.12 1.52
H -1.63 3.04 0.57
H -1.92 -1.06 1.76
O 1.83 1.76 2.63
H 2.20 -1.74 1.84
H -0.69 0.28 3.25
C -0.15 3.03 -0.97
H -0.82 -1.49 -4.45
H 0.00 2.99 1.18
C 1.02 2.20 -1.50
H -1.01 0.61 -0.39
O -0.82 -3.13 0.36
C 1.69 0.44 0.24
C -1.22 -2.09 -0.53
H -2.57 -1.16 -4.55
H -0.97 2.98 -1.69
O -0.08 1.02 3.47
C 1.25 -1.76 2.37
H -1.63 0.88 1.22
O -1.93 -1.64 -2.70
C 2.03 1.78 -0.43
H 1.53 2.78 -2.28
C 0.01 -1.98 0.26
SMILES: COC(=O)[C@H]1O[C@@H]1[C@](C)(N)C1(C(=O)O)CCCCCC1